## Bonds broken and formed (computed, isolated molecules, 298.15 K, bond dissociation enthalpies in kJ/mol, ±2 kJ/mol)

CSCC(O)CN(C)C + O (water) → CSCC(O)O + CN(C)C (trimethylamine)
Broken: C-C in CSCC(O)CN(C)C 325, O-H in O (water) 496
Formed: C-O in CSCC(O)O 413, C-H in CN(C)C (trimethylamine) 387
ΔH = 821 - 800 = 21 kJ/mol

CSCC(O)CNC(C)=O + O (water) → CSCC(O)CO + CC(N)=O (acetamide)
Broken: C-N in CSCC(O)CNC(C)=O 410, O-H in O (water) 496
Formed: C-O in CSCC(O)CO 405, N-H in CC(N)=O (acetamide) 467
ΔH = 906 - 872 = 34 kJ/mol